# Calculated bonds broken and formed (gas phase, 298.15 K, bond dissociation enthalpies in kcal/mol, ±0.5 kcal/mol)

COCCCCC(N)=O + water (O) -> NC(=O)CCCCO + methanol (CO)
Broken: C-O in COCCCCC(N)=O 86.4, O-H in water (O) 118.6
Formed: C-O in NC(=O)CCCCO 97.2, O-H in methanol (CO) 104.7
ΔH = 205.0 - 201.9 = 3.1 kcal/mol